Calculated positions (Å) and forces (eV/Å, ±0.009), one bond to hydrogen stretched or pressed. Atoms in the order of the SMILES, hydrogens last

molecule	bond	relaxed length (Å)	length (Å)	force on H, away from its neighbour (eV/Å)	energy above the relaxed shape (eV)
N#Cc1ccc(CCO[N+](=O)[O-])cc1	C8–H19	1.088	0.958	6.473	0.372
C=C(/C=C\C1CCC1)C1CCC1	C1–H13	1.081	0.996	3.838	0.151

# N#Cc1ccc(CCO[N+](=O)[O-])cc1

22
positions, forces
N 1.478 -5.075 1.643 -0.024 0.090 -0.019
C 1.187 -3.981 1.397 0.022 -0.083 0.013
C 0.827 -2.626 1.092 0.007 -0.033 0.009
C 1.549 -1.912 0.134 0.020 -0.024 -0.003
C 1.198 -0.602 -0.152 0.009 0.019 -0.015
C 0.133 0.014 0.509 0.011 0.002 -0.011
C -0.261 1.421 0.156 0.076 0.028 -0.030
C -1.203 1.407 -1.038 5.373 2.760 -1.445
O -1.631 2.731 -1.403 0.076 0.098 -0.063
N -0.677 3.447 -2.146 0.005 -0.005 0.010
O 0.337 2.872 -2.462 -0.043 0.031 0.010
O -1.019 4.570 -2.377 0.008 -0.026 0.001
C -0.582 -0.713 1.460 -0.013 -0.007 0.020
C -0.242 -2.025 1.756 -0.014 0.013 -0.001
H 2.378 -2.386 -0.373 -0.016 0.014 0.006
H 1.760 -0.045 -0.891 -0.009 -0.006 0.014
H -0.761 1.900 0.997 -0.006 -0.001 0.000
H 0.625 2.003 -0.092 0.005 0.003 0.020
H -2.029 0.974 -0.821 -5.577 -2.926 1.495
H -0.755 0.915 -1.897 0.080 0.045 -0.004
H -1.406 -0.244 1.980 0.001 -0.001 0.003
H -0.795 -2.584 2.497 0.008 0.008 -0.006

# C=C(/C=C\C1CCC1)C1CCC1

30
positions, forces
C -1.507 0.293 0.673 0.305 3.348 -1.451
C -0.306 0.819 0.410 0.024 0.124 -0.056
C 0.954 0.096 0.656 -0.029 0.039 0.006
C 1.233 -1.173 0.325 0.029 -0.047 0.003
C 0.350 -2.138 -0.377 0.004 0.023 -0.012
C -0.161 -3.386 0.392 -0.017 -0.008 -0.017
C 0.011 -4.202 -0.906 -0.022 -0.024 0.005
C 0.992 -3.115 -1.393 0.012 0.010 0.001
C -0.135 2.209 -0.125 0.004 -0.019 0.033
C -1.307 3.211 -0.143 -0.015 -0.006 -0.008
C -0.292 4.327 0.186 0.024 -0.022 -0.003
C 0.661 3.237 0.724 -0.011 0.029 -0.022
H -1.596 -0.617 1.067 -0.339 -3.511 1.512
H -2.415 0.848 0.482 0.019 0.055 -0.022
H 1.743 0.682 1.119 -0.002 -0.006 0.000
H 2.220 -1.549 0.581 -0.009 0.000 0.001
H -0.496 -1.625 -0.836 -0.005 0.003 -0.005
H -1.148 -3.327 0.847 -0.002 0.000 0.000
H 0.563 -3.691 1.147 0.013 -0.002 0.017
H -0.904 -4.200 -1.497 0.011 0.003 0.011
H 0.378 -5.222 -0.823 -0.002 0.007 -0.002
H 2.015 -3.351 -1.097 -0.001 -0.001 0.002
H 0.981 -2.834 -2.443 -0.004 -0.001 -0.005
H 0.318 2.158 -1.118 0.007 0.001 -0.012
H -1.893 3.297 -1.056 0.004 0.001 0.011
H -1.975 3.038 0.700 0.000 -0.006 -0.004
H -0.604 5.110 0.873 -0.008 0.015 0.009
H 0.104 4.782 -0.720 0.002 -0.002 0.002
H 0.496 3.060 1.787 -0.002 -0.006 0.007
H 1.726 3.344 0.535 0.009 0.001 0.001